## Bond dissociation enthalpy by substituent (computed, gas phase, 298.15 K, from a machine-learned potential, ±0.4 kcal/mol)

{"substituent": "amino", "molecule": "NCCCCBr", "product": "[CH2]N + [CH2]CCBr", "bond_dissociation_enthalpy_kcal_per_mol": 82.7}
{"substituent": "acetamido", "molecule": "CC(=O)NCCCCBr", "product": "[CH2]NC(C)=O + [CH2]CCBr", "bond_dissociation_enthalpy_kcal_per_mol": 84.9}
{"substituent": "cyano", "molecule": "N#CCCCCBr", "product": "[CH2]C#N + [CH2]CCBr", "bond_dissociation_enthalpy_kcal_per_mol": 83.9}
{"substituent": "carbamoyl", "molecule": "NC(=O)CCCCBr", "product": "[CH2]C(N)=O + [CH2]CCBr", "bond_dissociation_enthalpy_kcal_per_mol": 87.1}
{"substituent": "methoxycarbonyl", "molecule": "COC(=O)CCCCBr", "product": "[CH2]C(=O)OC + [CH2]CCBr", "bond_dissociation_enthalpy_kcal_per_mol": 86.7}